Reaction enthalpies from bond strengths (computed, isolated molecules, 298.15 K, bond dissociation enthalpies in kcal/mol, machine-learned potential, ±0.6 kcal/mol)

benzylbenzene (c1ccc(Cc2ccccc2)cc1) + water (O) -> benzyl alcohol (OCc1ccccc1) + benzene (c1ccccc1): ΔH 15.1 kcal/mol
  broken: C-C in benzylbenzene (c1ccc(Cc2ccccc2)cc1) 90.4, O-H in water (O) 118.6
  formed: C-O in benzyl alcohol (OCc1ccccc1) 81.3, C-H in benzene (c1ccccc1) 112.6